# Isomers, computed (gas phase, 298.15 K, ±0.5 kcal/mol)

## C4H2BrNO2S

isomer,enthalpy above the lowest of these (kcal/mol)
O=C(O)c1nc(Br)cs1,0.1
O=[N+]([O-])c1cscc1Br,80.9
O=C(O)c1csc(Br)n1,0.0
O=[N+]([O-])c1ccc(Br)s1,80.7

## C8H7N3O3S

isomer,enthalpy above the lowest of these (kcal/mol)
O=S(=O)(Nc1nnco1)c1ccccc1,0.0
N#CNS(=O)(=O)c1ccc(/C=N/O)cc1,27.2